Calculated positions (Å) and forces (kcal/mol/Å, ±0.2), one bond to hydrogen stretched or pressed. Atoms in the order of the SMILES, hydrogens last

| molecule | bond | relaxed length (Å) | length (Å) | force on H, away from its neighbour (kcal/mol/Å) | energy above the relaxed shape (kcal/mol) |
| --- | --- | --- | --- | --- | --- |
| C[S@@](=O)C[C@H](CC=O)OC(F)(F)F | C4–H18 | 1.090 | 0.959 | 146.7 | 8.4 |
| CC(=O)NCC#CC#N | C5–H15 | 1.089 | 1.415 | -101.8 | 22.6 |

**C[S@@](=O)C[C@H](CC=O)OC(F)(F)F**

C1: at (3.239, -0.401, 0.352); force (-0.1, 0.1, -0.4)
S2: at (1.700, 0.319, 0.925); force (-0.7, 2.8, -0.4)
O3: at (1.742, 1.760, 0.563); force (0.4, -0.2, 0.7)
C4: at (0.670, -0.485, -0.328); force (-20.3, 138.1, -10.6)
C5: at (-0.809, -0.178, -0.169); force (0.5, 3.1, -0.3)
C6: at (-1.172, 1.295, -0.102); force (-0.9, -0.1, 0.1)
C7: at (-0.790, 2.056, -1.340); force (-0.2, -0.2, 0.7)
O8: at (-0.437, 1.531, -2.370); force (0.0, -0.3, -0.7)
O9: at (-1.249, -0.791, 1.069); force (0.2, -0.3, -0.5)
C10: at (-2.270, -1.644, 0.950); force (0.4, -0.2, -0.3)
F11: at (-3.353, -1.077, 0.403); force (-0.1, -0.1, 0.0)
F12: at (-2.590, -2.086, 2.150); force (-0.1, -0.2, 0.3)
F13: at (-1.968, -2.700, 0.179); force (0.0, 0.4, 0.2)
H14: at (3.373, -0.159, -0.701); force (0.0, 0.0, 0.2)
H15: at (4.029, 0.051, 0.945); force (0.0, -0.2, 0.0)
H16: at (3.218, -1.477, 0.514); force (0.1, -0.4, 0.0)
H17: at (1.017, -0.125, -1.296); force (-0.4, 2.1, 0.2)
H18: at (0.805, -1.432, -0.257); force (20.8, -144.8, 11.0)
H19: at (-1.329, -0.642, -1.005); force (-0.1, -0.3, -0.1)
H20: at (-2.256, 1.386, 0.017); force (0.2, 0.3, 0.0)
H21: at (-0.713, 1.777, 0.760); force (0.1, 0.0, -0.1)
H22: at (-0.876, 3.151, -1.267); force (0.2, 0.2, 0.1)

**CC(=O)NCC#CC#N**

C1: at (2.627, -0.142, -0.437); force (-1.1, 0.3, -0.5)
C2: at (1.289, -0.779, -0.164); force (0.2, -3.2, 1.1)
O3: at (1.145, -1.687, 0.630); force (0.0, 0.6, -0.6)
N4: at (0.238, -0.273, -0.882); force (-7.7, 1.4, -3.7)
C5: at (-1.110, -0.706, -0.600); force (-40.2, -1.9, -68.6)
C6: at (-1.807, 0.185, 0.330); force (-0.1, -3.4, -10.9)
C7: at (-2.371, 0.946, 1.081); force (-0.6, 0.8, 1.1)
C8: at (-3.012, 1.810, 1.937); force (0.1, -0.3, -0.1)
N9: at (-3.555, 2.544, 2.653); force (0.1, 0.0, 0.0)
H10: at (2.615, 0.526, -1.295); force (0.0, 0.1, 0.1)
H11: at (2.925, 0.416, 0.448); force (0.3, 0.3, 0.2)
H12: at (3.357, -0.929, -0.599); force (0.3, -0.4, 0.1)
H13: at (0.376, 0.565, -1.417); force (-0.3, 0.0, 0.3)
H14: at (-1.038, -1.699, -0.159); force (-3.4, -0.7, -5.5)
H15: at (-1.850, -0.798, -1.802); force (52.4, 6.3, 87.1)